## Calculated conformers (gas phase, atoms numbered as in the SMILES, hydrogens last, ±0.1 kcal/mol)

### CC(C)(C)[C@@]1(Br)CC[C@@H]2CC[C@H]2C1

conformer: shape | relative energy (kcal/mol)
- 1: C1-C2-C5-Br6 180°; C2 on C5 equatorial; Br6 on C5 axial; C10 on C9 equatorial; C11 on C12 equatorial | 0.00
- 2: C1-C2-C5-Br6 -57° | 7.58

### CC(C)(C)[C@@]1(Br)CC[C@H]2CC[C@@H]2C1

- 1: C1-C2-C5-Br6 -176° | 0.00
- 2: C1-C2-C5-Br6 -53°; C2 on C5 axial; Br6 on C5 equatorial; C10 on C9 equatorial; C11 on C12 equatorial | 2.35

### CC(C)(C)[C@@]1(Br)CC[C@H]2CC[C@H]2C1

- 1: C1-C2-C5-Br6 63°; C2 on C5 equatorial; Br6 on C5 axial; C10 on C9 axial; C11 on C12 axial | 0.00
- 2: C1-C2-C5-Br6 -173° | 2.22
- 3: C1-C2-C5-Br6 173° | 2.35
- 4: C1-C2-C5-Br6 58° | 4.87